**Conformers, calculated (gas phase, atoms numbered as in the SMILES, hydrogens last, machine-learned potential, ±0.1 kcal/mol)**

C=C[C@H]1OCC[C@@H]1/C=C/N

conformer: shape | energy above the lowest (kcal/mol)
1: C1-C2-C3-O4 -2°; C6-C7-C8-C9 125°; C8-C9-N10-H22 -148° | 0.00
2: C1-C2-C3-O4 132°; C6-C7-C8-C9 131°; C8-C9-N10-H22 18° | 0.25
3: C1-C2-C3-O4 -2°; C6-C7-C8-C9 123°; C8-C9-N10-H22 18° | 0.94
4: C1-C2-C3-O4 -5°; C6-C7-C8-C9 -93°; C8-C9-N10-H22 18° | 1.01
5: C1-C2-C3-O4 -5°; C6-C7-C8-C9 4°; C8-C9-N10-H22 -147° | 1.33

C=C[C@H]1OCC[C@@H]1/C=C\N

1: C1-C2-C3-O4 -8°; C6-C7-C8-C9 149°; C8-C9-N10-H22 159° | 0.00
2: C1-C2-C3-O4 133°; C6-C7-C8-C9 142°; C8-C9-N10-H22 -15° | 1.02
3: C1-C2-C3-O4 -4°; C6-C7-C8-C9 81°; C8-C9-N10-H22 20° | 1.27
4: C1-C2-C3-O4 -142°; C6-C7-C8-C9 -92°; C8-C9-N10-H22 25°; hydrogen bond N10-H···O4 1.96 Å | 1.60
5: C1-C2-C3-O4 122°; C6-C7-C8-C9 117°; C8-C9-N10-H22 -23° | 2.81

C=C[C@H]1OCC[C@]2(C(N)=O)[C@H]1OC[C@H](C)[C@H]2C(C)=O

1: C1-C2-C3-O4 128°; C6-C7-C8-N9 -132°; C7-C8-N9-H28 -28°; C14-C16-C17-C18 -95°; C2 on C3 equatorial; C8 on C7 axial; C16 on C7 equatorial; O12 on C11 axial; C6 on C7 axial; C8 on C7 equatorial; C3 on C11 equatorial; C15 on C14 axial; C17 on C16 axial | 0.00
2: C1-C2-C3-O4 4°; C6-C7-C8-N9 -137°; C7-C8-N9-H28 -169°; C14-C16-C17-C18 -95°; C2 on C3 equatorial; C8 on C7 axial; C16 on C7 equatorial; O12 on C11 axial; C6 on C7 axial; C8 on C7 equatorial; C3 on C11 equatorial; C15 on C14 axial; C17 on C16 axial | 0.53
3: C1-C2-C3-O4 129°; C6-C7-C8-N9 -164°; C7-C8-N9-H28 -167°; C14-C16-C17-C18 -153° | 1.92
4: C1-C2-C3-O4 -139°; C6-C7-C8-N9 -145°; C7-C8-N9-H28 -21°; C14-C16-C17-C18 -118°; C2 on C3 equatorial; C8 on C7 axial; C16 on C7 equatorial; O12 on C11 axial; C6 on C7 axial; C8 on C7 equatorial; C3 on C11 equatorial; C15 on C14 axial; C17 on C16 axial | 1.96
5: C1-C2-C3-O4 131°; C6-C7-C8-N9 70°; C7-C8-N9-H28 -21°; C14-C16-C17-C18 -91°; C2 on C3 equatorial; C8 on C7 axial; C16 on C7 equatorial; O12 on C11 axial; C6 on C7 axial; C8 on C7 equatorial; C3 on C11 equatorial; C15 on C14 axial; C17 on C16 axial | 2.64